A relaxed molecule, computed positions (Å). Atoms in the order of the SMILES, hydrogens last

OCC[C@H]1CC[C@@H]1[SiH3]:

atom x y z
O1 1.189 1.823 1.491
C2 0.940 2.045 0.109
C3 -0.486 1.630 -0.181
C4 -0.752 0.187 0.188
C5 -2.034 -0.496 -0.331
C6 -1.216 -1.786 -0.542
C7 0.080 -0.922 -0.526
Si8 1.585 -1.628 0.317
H9 2.113 2.000 1.668
H10 1.628 1.450 -0.500
H11 1.086 3.099 -0.145
H12 -0.675 1.775 -1.249
H13 -1.170 2.285 0.363
H14 -0.674 0.064 1.269
H15 -2.337 -0.066 -1.287
H16 -2.896 -0.537 0.333
H17 -1.410 -2.375 -1.435
H18 -1.272 -2.438 0.331
H19 0.312 -0.597 -1.545
H20 2.031 -2.861 -0.368
H21 1.235 -1.969 1.712
H22 2.720 -0.678 0.329